Reaction enthalpies from bond strengths, calculated (isolated molecules, 298.15 K, bond dissociation enthalpies in kcal/mol, from a machine-learned potential, ±0.5 kcal/mol):

N#Cn1cccc1 + hydrogen fluoride (F) -> Fn1cccc1 + hydrogen cyanide (C#N)
Broken: N-C in N#Cn1cccc1 101.6, F-H in hydrogen fluoride (F) 136.3
Formed: N-F in Fn1cccc1 54.1, C-H in hydrogen cyanide (C#N) 126.3
ΔH = 237.9 - 180.4 = 57.5 kcal/mol

CC(C)(C)CCCF + ammonia (N) -> CC(C)(C)C(N)CCF + hydrogen ([H][H])
Broken: C-H in CC(C)(C)CCCF 99.5, N-H in ammonia (N) 107.2
Formed: C-N in CC(C)(C)C(N)CCF 85.6, H-H in hydrogen ([H][H]) 104.1
ΔH = 206.7 - 189.7 = 17.0 kcal/mol

FC=CC=NCc1ccccc1 + water (O) -> OC=CF + C=NCc1ccccc1
Broken: C-C in FC=CC=NCc1ccccc1 107.8, O-H in water (O) 118.6
Formed: C-O in OC=CF 111.1, C-H in C=NCc1ccccc1 97.3
ΔH = 226.4 - 208.4 = 18.0 kcal/mol